## Computed reaction enthalpies from bond strengths (isolated molecules, 298.15 K, bond dissociation enthalpies in kJ/mol, from a machine-learned potential, ±2 kJ/mol)

O=C(CS)OCCO + C → COC(=O)CS + CCO: ΔH 23.1 kJ/mol
  broken: O-C in O=C(CS)OCCO 378.5, C-H in C 438.0
  formed: O-C in COC(=O)CS 367.1, C-H in CCO 426.3

CCC=NCOC(C)=O + C → CC(=O)OCN=CC(C)C + [H][H]: ΔH 47.3 kJ/mol
  broken: C-H in CCC=NCOC(C)=O 365.9, C-H in C 438.0
  formed: C-C in CC(=O)OCN=CC(C)C 321.2, H-H in [H][H] 435.4